## Computed geometry (isolated molecules, Å, at the energy minimum)

42
C15H18FN5OS2
C 1.331 2.295 -0.519
N -0.298 0.483 -0.240
H -0.994 1.151 0.071
C 0.015 -1.837 -0.989
H 0.380 2.201 1.421
C 0.912 -2.114 0.211
H 1.698 -0.389 2.409
C -0.435 -0.230 2.568
H 0.190 1.443 -2.091
H -1.537 -2.000 2.688
C -0.979 -0.709 -0.709
H 0.628 -1.575 -1.856
N -3.520 -3.419 -3.107
H 1.603 -2.917 -0.047
H -0.544 -2.729 -1.264
O -1.153 0.737 2.675
N -4.647 -2.920 -2.771
N 2.664 4.522 0.569
H -0.387 -3.468 1.246
C 0.127 -2.527 1.453
C 2.892 4.110 -0.683
C -1.811 -0.422 -1.982
N -2.438 -2.628 -2.890
H -1.125 -0.274 -2.817
S -2.150 -1.211 0.602
C 1.771 3.824 1.270
H 1.413 0.377 -1.415
C 2.258 3.023 -1.263
H 1.514 -1.230 0.423
H 1.037 -1.073 3.888
C 1.086 2.713 0.783
C 0.647 1.108 -1.150
H 3.617 4.683 -1.247
H 1.113 0.695 3.692
S -4.467 -1.382 -2.132
C -0.935 -1.524 1.906
C -2.791 -1.489 -2.352
H 1.588 4.167 2.280
C 0.942 -0.248 3.181
H 0.818 -2.720 2.275
F -2.517 0.756 -1.803
H 2.485 2.748 -2.285

Structure: CC(=O)[C@@H]1CCC[C@@](NCc2ccncc2)([C@H](F)c2nnns2)S1

40
C14H20N2O3S
S 3.707 2.599 -3.378
C 2.033 1.187 -1.763
N -1.731 0.015 -0.049
H -2.942 -2.516 -1.342
H -0.899 0.960 2.438
H -2.277 -2.213 3.137
H 2.591 1.581 -0.923
H 1.793 1.202 -5.134
H -3.623 -1.840 0.910
N 0.559 0.140 -3.881
H -2.620 -0.585 2.599
H -2.413 -3.125 0.983
H 0.402 2.536 0.447
C -1.833 -1.429 -0.165
C -2.556 -2.041 1.019
H -0.828 -1.859 -0.246
O 0.685 -0.040 -0.245
H -0.567 -0.868 -2.475
C 1.577 0.967 -4.099
H -2.019 0.432 -0.924
H 3.225 0.143 2.432
H -1.348 2.501 0.689
H 0.016 -1.890 1.833
H 2.104 -0.985 3.213
O 1.422 1.859 2.513
C -0.523 2.060 0.134
H 3.592 2.599 -4.709
C 2.353 1.515 -3.075
C -0.243 0.273 1.901
H 2.240 -0.986 1.457
C 2.263 -0.351 2.340
C 1.181 0.695 2.267
O -2.529 -1.652 -1.380
C 0.966 0.328 -1.534
C -0.564 -1.148 2.384
H -0.225 -1.207 3.420
C 0.257 -0.182 -2.620
H -0.679 2.246 -0.929
C -0.487 0.566 0.403
C -2.058 -1.487 2.354

Structure: CC(=O)[C@@H]1CCC[C@@H](O)N[C@]1(C)Oc1cncc(S)c1

40
C16H22O2
C -3.425 -2.150 1.152
H -0.260 1.394 1.709
H 2.768 2.134 0.031
C 0.630 2.304 -0.046
H -0.215 0.178 -1.903
O 0.076 -1.204 1.114
C -2.193 -1.056 2.901
C -0.205 -0.119 0.226
H -0.172 2.375 -0.787
H 3.219 0.023 -4.047
O 4.555 1.405 -1.533
H -5.565 -2.052 1.305
H -3.366 -0.101 4.418
C -3.385 -0.676 3.503
C 1.828 -0.221 -1.357
C -0.902 -2.223 1.085
C 2.184 1.209 -1.800
H 3.555 1.720 -4.336
H 2.367 -0.467 -0.440
C -2.204 -1.798 1.719
H 2.192 3.250 -1.183
H 1.346 0.817 1.335
C 0.396 1.113 0.885
C 3.847 0.857 -3.737
H 0.067 -1.466 -1.394
H 4.894 0.631 -3.917
H 1.551 1.443 -2.664
H -0.469 -3.057 1.637
H -1.089 -2.567 0.061
C -4.604 -1.037 2.934
H 2.186 -0.917 -2.119
C 1.996 2.276 -0.728
H -1.244 -0.773 3.334
H -1.291 0.007 0.160
C 3.627 1.188 -2.282
H 0.575 3.219 0.544
H -3.442 -2.715 0.228
C 0.325 -0.429 -1.171
C -4.622 -1.775 1.757
H -5.531 -0.739 3.402

Structure: CC(=O)[C@@H]1CCC[C@H](OCc2ccccc2)CC1

41
C14H20BrN5O
C 0.893 -1.046 3.748
H 1.565 -1.655 1.752
H -1.772 -1.476 3.501
H -2.461 -2.662 2.360
C 1.388 0.596 -1.497
H 1.196 2.586 -2.077
H 1.145 0.942 4.592
C -0.497 -2.040 1.835
H 1.900 -0.022 -2.239
C 0.412 -0.262 -0.697
C 0.524 0.260 1.740
H -1.241 0.841 2.755
N -0.945 1.226 -5.895
N -0.490 2.411 -5.518
H 1.951 -1.122 3.985
C -1.844 -1.774 2.458
N 0.701 1.711 -2.145
H -1.540 0.156 -1.474
C 0.143 1.513 -3.393
C -0.393 0.298 -3.835
H 0.018 2.073 2.828
C -0.168 1.003 2.872
C -0.811 -0.656 -1.528
H 0.400 -1.552 -3.089
H 2.141 1.004 -0.830
C -0.506 -0.948 -2.996
H 0.387 -1.855 4.274
N -0.064 0.422 0.503
H -0.446 0.269 4.898
H 0.937 -1.164 -0.381
C 0.708 -1.183 2.225
H -1.272 -1.527 -1.064
C 0.348 0.345 4.157
N -0.909 0.203 -5.066
H -0.357 1.371 0.306
O -0.358 -2.925 1.017
H -2.315 -0.960 1.905
C 0.037 2.554 -4.310
H 0.395 3.549 -4.068
Br 2.508 1.030 1.828
H -1.308 -1.535 -3.438

Structure: CC(=O)[C@@H]1CCC[C@]1(Br)N[C@H]1CCc2nnncc2NC1